Relaxed molecules, calculated positions (Å). Atoms in no particular order

atom	x (Å)	y (Å)	z (Å)
O1	0.270	0.111	1.342
C2	0.009	-0.202	-1.016
C3	3.054	-2.121	-0.917
H4	2.674	-3.016	-1.409
C5	1.089	-0.948	-1.291
C6	-0.346	0.291	0.320
H7	-0.646	0.051	-1.834
H8	-1.142	2.177	1.929
H9	1.273	-1.269	-2.313
O10	1.986	-1.347	-0.385
H11	-3.883	1.672	1.056
H12	3.674	-2.403	-0.075
O13	-1.493	1.004	0.266
H14	-2.065	0.699	2.228
C15	-1.929	1.534	1.547
N16	-3.139	2.260	1.402
H17	3.641	-1.533	-1.624
H18	-3.029	3.040	0.772

Bonds of each atom but hydrogen, with their lengths:
O1: C6 1.207
C2: C5 1.341, C6 1.468, H7 1.078
C3: H4 1.090, O10 1.422, H12 1.083, H17 1.091
C5: C2 1.341, H9 1.087, O10 1.336
C6: O1 1.207, C2 1.468, O13 1.352
O10: C3 1.422, C5 1.336
O13: C6 1.352, C15 1.453
C15: H8 1.086, O13 1.453, H14 1.086, N16 1.419
N16: H11 1.009, C15 1.419, H18 1.009

Double bonds: O1=C6, C2=C5

C5=C2 Z: O10 and C6 on the same side

SMILES: CO/C=C\C(=O)OCN

Atoms in the order of the SMILES: C3, O10, C5, C2, C6, O1, O13, C15, N16

atom	x (Å)	y (Å)	z (Å)
H1	1.388	1.192	0.314
H2	0.407	0.943	1.767
O3	-0.565	2.417	-0.932
B4	-0.788	1.456	0.006
N5	0.994	-0.772	-1.966
C6	0.467	-0.719	0.457
H7	-1.389	2.773	-1.273
H8	2.375	-1.015	-0.436
H9	-1.539	-1.673	2.442
H10	-2.077	0.413	0.984
H11	0.031	-0.994	-2.185
H12	1.252	-2.359	-0.637
O13	-2.064	1.112	0.319
N14	-0.266	-1.569	1.069
C15	0.462	0.761	0.692
C16	1.335	-1.275	-0.639
H17	1.081	0.235	-2.010
O18	-1.105	-0.924	2.027

Bonds of each atom but hydrogen, with their lengths:
O3: B4 1.361, H7 0.960
B4: O3 1.361, O13 1.358, C15 1.586
N5: H11 1.012, C16 1.460, H17 1.012
C6: N14 1.278, C15 1.499, C16 1.505
O13: B4 1.358, H10 0.965
N14: C6 1.278, O18 1.427
C15: H1 1.089, H2 1.092, B4 1.586, C6 1.499
C16: N5 1.460, C6 1.505, H8 1.091, H12 1.087
O18: H9 0.960, N14 1.427

Double bond: C6=N14

C6=N14 E: C16 and O18 on opposite sides

SMILES: NC/C(CB(O)O)=N/O

Atoms in the order of the SMILES: N5, C16, C6, C15, B4, O3, O13, N14, O18

atom	x (Å)	y (Å)	z (Å)
C1	0.749	-0.596	-0.748
H2	0.110	1.798	-1.246
H3	-1.283	1.954	1.504
C4	-2.027	1.250	-2.211
H5	1.646	-2.363	-1.224
H6	0.001	4.014	-0.387
C7	0.686	-1.750	2.111
F8	-2.131	2.582	-2.286
H9	0.778	-2.387	2.988
H10	2.137	-4.202	0.125
H11	-0.732	4.349	1.275
F12	-3.186	0.719	-2.545
C13	1.234	-2.454	0.902
O14	-1.702	0.825	-0.985
O15	0.204	0.293	0.146
C16	-0.470	1.355	-0.433
H17	1.770	-4.218	1.938
C18	-0.787	2.348	0.628
C19	1.744	-3.692	0.993
C20	1.220	-1.800	-0.404
H21	-0.362	-1.492	1.970
F22	-1.120	0.894	-3.134
H23	1.219	-0.818	2.293
H24	0.793	-0.249	-1.772
C25	-0.489	3.637	0.501

Bonds of each atom but hydrogen, with their lengths:
C1: O15 1.374, C20 1.338, H24 1.082
C4: F8 1.338, F12 1.318, O14 1.338, F22 1.342
C7: H9 1.088, C13 1.503, H21 1.088, H23 1.089
F8: C4 1.338
F12: C4 1.318
C13: C7 1.503, C19 1.342, C20 1.461
O14: C4 1.338, C16 1.450
O15: C1 1.374, C16 1.385
C16: H2 1.093, O14 1.450, O15 1.385, C18 1.487
C18: H3 1.081, C16 1.487, C25 1.329
C19: H10 1.081, C13 1.342, H17 1.082
C20: C1 1.338, H5 1.082, C13 1.461
F22: C4 1.342
C25: H6 1.082, H11 1.079, C18 1.329

Double bonds: C1=C20, C13=C19, C18=C25

C16 [C@@H]: H2, O15, O14 clockwise seen from C18
C1=C20 Z: O15 and C13 on the same side

SMILES: C=C[C@@H](O/C=C\C(=C)C)OC(F)(F)F

Atoms in the order of the SMILES: C25, C18, C16, O15, C1, C20, C13, C19, C7, O14, C4, F8, F22, F12